# Calculated effects of one substituent (isolated molecules)

## Length of the C-C bond

substituent: molecule | length of the C-C bond (Å)
formyl: CC(=O)OCC=O | 1.496
phenoxy: CC(=O)OCOc1ccccc1 | 1.497
4-cyanophenyl: CC(=O)OCc1ccc(C#N)cc1 | 1.498
fluoromethyl: CC(=O)OCCF | 1.498
2-hydroxyethyl: CC(=O)OCCCO | 1.498
4-fluorophenyl: CC(=O)OCc1ccc(F)cc1 | 1.499
cyclobutyl: CC(=O)OCC1CCC1 | 1.500
4-aminophenyl: CC(=O)OCc1ccc(N)cc1 | 1.500

## Length of the N-S bond

substituent: molecule | length of the N-S bond (Å)
cyano: CC(C)(C)CNS(=O)(=O)c1cccc(C#N)c1 | 1.624
formyl: CC(C)(C)CNS(=O)(=O)c1cccc(C=O)c1 | 1.628
H: CC(C)(C)CNS(=O)(=O)c1ccccc1 | 1.631
mercapto: CC(C)(C)CNS(=O)(=O)c1cccc(S)c1 | 1.632
hydroxy: CC(C)(C)CNS(=O)(=O)c1cccc(O)c1 | 1.633
methyl: Cc1cccc(S(=O)(=O)NCC(C)(C)C)c1 | 1.634
isopropyl: CC(C)c1cccc(S(=O)(=O)NCC(C)(C)C)c1 | 1.635
dimethylamino: CN(C)c1cccc(S(=O)(=O)NCC(C)(C)C)c1 | 1.635

## Length of the N:O bond

substituent: molecule | length of the N:O bond (Å)
ethynyl: C#Cc1cc(OC)no1 | 1.394
phenyl: COc1cc(-c2ccccc2)on1 | 1.399
H: COc1ccon1 | 1.399
nitro: COc1cc([N+](=O)[O-])on1 | 1.400
methyl: COc1cc(C)on1 | 1.402
benzyl: COc1cc(Cc2ccccc2)on1 | 1.402
isopropyl: COc1cc(C(C)C)on1 | 1.403
dimethylamino: COc1cc(N(C)C)on1 | 1.417